Heats of reaction (computed, gas phase, 298.15 K, machine-learned potential, ±3 kJ/mol)

| reaction | type | reaction enthalpy (kJ/mol) | ΔG (kJ/mol) |
| --- | --- | --- | --- |
| CCS(=O)(=O)C(C)Br = C=CS(=O)(=O)CC + hydrogen bromide (Br) | reverse of the addition of hydrogen bromide to the C=C bond | 76.9 | 31.4 |
| C=CS(C)(=O)=O + bromoethane (CCBr) = C=CS(=O)(=O)CCBr + methane (C) | reverse of the exchange of groups with methane | -4.2 | 3.1 |
| C=C(C)CCS(=O)(=O)C(C)Cl = C=CS(=O)(=O)CCC(=C)C + hydrogen chloride (Cl) | reverse of the addition of hydrogen chloride to the C=C bond | 68.3 | 24.7 |
| CC(=O)CCS(=O)(=O)CCBr = C=CS(=O)(=O)CCC(C)=O + hydrogen bromide (Br) | reverse of the addition of hydrogen bromide to the C=C bond | 78.2 | 33.7 |
| C=CS(C)(=O)=O + CCC(F)(F)F = C=CS(=O)(=O)CCC(F)(F)F + methane (C) | reverse of the exchange of groups with methane | -4.1 | 5.2 |
| C=CS(=O)(=O)CCC + formamide (NC=O) = C=CS(=O)(=O)CCC(N)=O + methane (C) | reverse of the exchange of groups with methane | -39.2 | -26.2 |